# Reaction thermochemistry, calculated (gas phase, 298.15 K, machine-learned potential, ±2 kJ/mol)

reaction,type,heat of reaction (kJ/mol)
CS(=O)CCC(C)(C)C + ClCl (chlorine) = CS(=O)CCC(C)(C)CCl + Cl (hydrogen chloride),chlorination of a saturated carbon,-117.4
CS(=O)CCC=O + C (methane) = CCC=O (propanal) + CS(C)=O (dimethyl sulfoxide),exchange of groups with methane,13.1
CS(=O)CCCC(=O)O + ClCl (chlorine) = CS(=O)C(Cl)CCC(=O)O + Cl (hydrogen chloride),chlorination of a saturated carbon,-110.4
CS(=O)CCCN + ClCl (chlorine) = NCCCS(=O)CCl + Cl (hydrogen chloride),chlorination of a saturated carbon,-101.7
CS(=O)CCCO + ClCl (chlorine) = CS(=O)CC(Cl)CO + Cl (hydrogen chloride),chlorination of a saturated carbon,-125.0
CS(=O)CCF + C (methane) = CCF + CS(C)=O (dimethyl sulfoxide),exchange of groups with methane,6.6